Computed interaction energies (gas phase, molecules kept rigid in the shapes that they have in contact, zero with the same shapes far apart, ±0.4 kJ/mol)

**CC(C)=N and ethane, CC, C···C**

distance (Å): interaction energy (kJ/mol)
3.24: -3.6
3.44: -7.9
3.64: -8.8
3.84: -8.3
4.04: -7.2
4.34: -5.4
4.64: -3.9
5.14: -2.2
5.64: -1.3
6.64: -0.5
7.64: -0.2
9.64: -0.1

**CSC(=O)CS and toluene, Cc1ccccc1, S···C**

3.48: -12.4
3.68: -22.7
3.88: -25.0
4.08: -23.6
4.28: -20.8
4.58: -16.1
4.88: -12.0
5.38: -7.2
5.88: -4.4
6.88: -1.9
7.88: -0.9
9.88: -0.3

**COCC(=O)S and benzonitrile, N#Cc1ccccc1, O···C**

2.60: -8.1
2.80: -20.0
3.00: -22.7
3.20: -21.2
3.40: -18.2
3.70: -13.4
4.00: -9.4
4.50: -5.0
5.00: -2.5
6.00: -0.6
7.00: 0.0
9.00: 0.2

**hydroxylamine, NO and butane, CCCC, H···C**

2.10: -2.6
2.30: -8.7
2.50: -10.0
2.70: -9.3
2.90: -7.9
3.20: -5.7
3.50: -4.0
4.00: -2.2
4.50: -1.2
5.50: -0.4
6.50: -0.2
8.50: 0.0

**CC[Si](C)(C)C and hydrogen cyanide, C#N, C···C**

3.23: -2.5
3.43: -6.6
3.63: -7.5
3.83: -7.1
4.03: -6.1
4.33: -4.7
4.63: -3.5
5.13: -2.1
5.63: -1.3
6.63: -0.6
7.63: -0.4
9.63: -0.1

**NC(=O)C[SiH2]Br and toluene, Cc1ccccc1, Br···C**

3.51: -18.1
3.71: -27.5
3.91: -29.8
4.11: -28.5
4.31: -25.5
4.61: -20.5
4.91: -16.0
5.41: -10.3
5.91: -6.6
6.91: -2.9
7.91: -1.3
9.91: -0.4